**Enthalpies of homolysis of N#CC1CCC(C(=O)O)C1, calculated (isolated molecules, 298.15 K, from a machine-learned potential, ±2 kJ/mol)**

| bond | radicals formed | enthalpy of homolysis (kJ/mol) |
| --- | --- | --- |
| C-C | [C]#N + O=C(O)C1C[CH]CC1 | 493 |
| C-C | N#CC1C[CH]CC1 + O=[C]O | 373 |
| C-O | N#CC1CCC([C]=O)C1 + [OH] (hydroxyl radical) | 459 |
| C-H | N#C[C]1CCC(C(=O)O)C1 + [H] (hydrogen atom) | 371 |
| C-H | N#CC1[CH]CC(C(=O)O)C1 + [H] (hydrogen atom) | 410 |
| C-H | N#CC1C[CH]C(C(=O)O)C1 + [H] (hydrogen atom) | 405 |
| C-H | N#CC1CC[C](C(=O)O)C1 + [H] (hydrogen atom) | 374 |
| O-H | N#CC1CCC(C([O])=O)C1 + [H] (hydrogen atom) | 460 |
| C-H | N#CC1[CH]C(C(=O)O)CC1 + [H] (hydrogen atom) | 412 |